A relaxed molecule, calculated positions (Å). Atoms in the order of the SMILES, hydrogens last

C=C(O)CS(C)(=O)=O

atom x y z
C1 -0.233 0.183 2.299
C2 -0.557 -0.446 1.168
O3 -1.852 -0.688 0.848
C4 0.481 -0.971 0.221
S5 0.286 -0.359 -1.440
C6 0.434 1.390 -1.285
O7 -1.073 -0.656 -1.823
O8 1.367 -0.847 -2.239
H9 -1.003 0.527 2.974
H10 0.802 0.323 2.564
H11 -1.917 -0.849 -0.105
H12 0.394 -2.053 0.091
H13 1.488 -0.728 0.551
H14 -0.324 1.754 -0.597
H15 0.269 1.786 -2.285
H16 1.435 1.633 -0.941